# Bond strengths (calculated, gas phase, 298.15 K, ±0.03 eV)

## CN(C=CCCO)CS(C)(=O)=O

| bond | radicals formed | bond dissociation enthalpy (eV) |
| --- | --- | --- |
| C-H | CN(C=[C]CCO)CS(C)(=O)=O + hydrogen atom ([H]) | 4.785 |
| O-H | CN(C=CCC[O])CS(C)(=O)=O + hydrogen atom ([H]) | 4.562 |
| C-H | CN([C]=CCCO)CS(C)(=O)=O + hydrogen atom ([H]) | 4.543 |
| C-H | [CH2]S(=O)(=O)CN(C)C=CCCO + hydrogen atom ([H]) | 4.496 |
| C-C | [CH]=CN(C)CS(C)(=O)=O + [CH2]CO | 4.493 |
| C-N | C[N]CS(C)(=O)=O + [CH]=CCCO | 4.183 |
| C-O | [CH2]CC=CN(C)CS(C)(=O)=O + hydroxyl radical ([OH]) | 4.151 |
| C-H | CN(C=CC[CH]O)CS(C)(=O)=O + hydrogen atom ([H]) | 4.120 |
| C-H | [CH2]N(C=CCCO)CS(C)(=O)=O + hydrogen atom ([H]) | 4.093 |
| C-H | CN([CH]S(C)(=O)=O)C=CCCO + hydrogen atom ([H]) | 3.948 |
| C-H | CN(C=C[CH]CO)CS(C)(=O)=O + hydrogen atom ([H]) | 3.683 |
| C-C | [CH2]C=CN(C)CS(C)(=O)=O + [CH2]O | 3.101 |
| C-N | C[N]C=CCCO + [CH2]S(C)(=O)=O | 3.031 |
| C-N | methyl radical ([CH3]) + CS(=O)(=O)C[N]C=CCCO | 2.859 |
| C-S | [CH2]N(C)C=CCCO + C[S](=O)=O | 2.717 |
| C-S | CN(C=CCCO)C[S](=O)=O + methyl radical ([CH3]) | 2.682 |

## COC(CC(N)=O)=NCc1ccc(N)cc1

| bond | radicals formed | bond dissociation enthalpy (eV) |
| --- | --- | --- |
| C-H | COC(CC(N)=O)=NCc1c[c]c(N)cc1 + hydrogen atom ([H]) | 4.944 |
| C-H | COC(CC(N)=O)=NCc1[c]cc(N)cc1 + hydrogen atom ([H]) | 4.908 |
| N-H | COC(CC([NH])=O)=NCc1ccc(N)cc1 + hydrogen atom ([H]) | 4.873 |
| C-N | COC(CC(N)=O)=NCc1cc[c]cc1 + amino radical ([NH2]) | 4.507 |
| C-N | COC(C[C]=O)=NCc1ccc(N)cc1 + amino radical ([NH2]) | 4.376 |
| C-H | [CH2]OC(CC(N)=O)=NCc1ccc(N)cc1 + hydrogen atom ([H]) | 4.310 |
| C-O | methoxy radical (C[O]) + NC(=O)C[C]=NCc1ccc(N)cc1 | 4.145 |
| C-C | [CH2]N=C(CC(N)=O)OC + Nc1cc[c]cc1 | 4.049 |
| C-C | CO[C]=NCc1ccc(N)cc1 + [CH2]C(N)=O | 4.005 |
| N-H | COC(CC(N)=O)=NCc1ccc([NH])cc1 + hydrogen atom ([H]) | 3.962 |
| C-H | COC([CH]C(N)=O)=NCc1ccc(N)cc1 + hydrogen atom ([H]) | 3.954 |
| C-C | [CH2]C(=NCc1ccc(N)cc1)OC + N[C]=O | 3.559 |
| C-H | COC(CC(N)=O)=N[CH]c1ccc(N)cc1 + hydrogen atom ([H]) | 3.380 |
| C-O | methyl radical ([CH3]) + NC(=O)CC([O])=NCc1ccc(N)cc1 | 3.117 |
| C-N | COC(=[N])CC(N)=O + [CH2]c1ccc(N)cc1 | 2.974 |